# Enthalpies of isomers (computed, gas phase, 298.15 K)

## C14H17F3 (±1.1 kJ/mol)

isomer: ΔH relative to the lowest isomer listed (kJ/mol)
CC[C@H]1CC[C@@H](c2ccc(C(F)(F)F)cc2)C1: 0
CC[C@H]1CC[C@H](c2ccc(C(F)(F)F)cc2)C1: 0

## C6H7FO2 (±0.8 kJ/mol)

C=C[C@H](O)/C=C/C(=O)F: 0
C=C[C@H](O)/C=C\C(=O)F: 6

## C10H18O (±2 kJ/mol)

CC(C)(C)C1CCC(=O)CC1: 0
C=CCCOC1CCCCC1: 107

## C13H14O4 (±1.1 kJ/mol)

C=CO[C@H](/C=C/Oc1ccccc1)OC(C)=O: 0
C=CO[C@H](/C=C\Oc1ccccc1)OC(C)=O: 5

## C8H8BrNO3 (±2 kJ/mol)

O=[N+]([O-])c1ccc(C[C@H](O)Br)cc1: 0
O=[N+]([O-])c1ccc([C@H](O)CBr)cc1: 6

## C7H13ClO2S (±0.9 kJ/mol)

CC(=O)CCC[C@H](Cl)[S@@](C)=O: 0
CC(=O)CCC[C@H](Cl)[S@](C)=O: 2